Calculated electron affinities of radicals (gas phase, 298.15 K, ±0.02 eV)

| radical | anion | electron affinity (eV) |
| --- | --- | --- |
| [CH2]C(=O)ON1CC([N+](=O)[O-])CC1=O | [CH2-]C(=O)ON1CC([N+](=O)[O-])CC1=O | 2.586 |
| CC(=O)ON1CC([N+](=O)[O-])[CH]C1=O | CC(=O)ON1CC([N+](=O)[O-])[CH-]C1=O | 2.978 |